**Conformers, calculated (isolated molecules, atoms numbered as in the SMILES, hydrogens last, ±0.1 kcal/mol)**

**C#C[C@@H](O)C(=O)CCc1ccccc1**

| conformer | shape | ΔE (kcal/mol) |
| --- | --- | --- |
| 1 | C2-C3-O4-H17 116°; C2-C3-C5-O6 -121°; C3-C5-C7-C8 110°; C5-C7-C8-C9 -61°; C7-C8-C9-C10 96°; hydrogen bond O4-H···O6 1.99 Å | 0.00 |
| 2 | C2-C3-O4-H17 123°; C2-C3-C5-O6 -127°; C3-C5-C7-C8 143°; C5-C7-C8-C9 -68°; C7-C8-C9-C10 97°; hydrogen bond O4-H···O6 1.98 Å | 0.25 |
| 3 | C2-C3-O4-H17 107°; C2-C3-C5-O6 -113°; C3-C5-C7-C8 -170°; C5-C7-C8-C9 -176°; C7-C8-C9-C10 98°; hydrogen bond O4-H···O6 2.00 Å | 0.86 |

**Brc1ncccc1Cc1cncnc1OCc1ccccn1**

| conformer | shape | ΔE (kcal/mol) |
| --- | --- | --- |
| 1 | C6-C7-C8-C9 -22°; C7-C8-C9-C10 116°; N13-C14-O15-C16 -2°; C14-O15-C16-C17 -167°; O15-C16-C17-C18 17° | 0.00 |
| 2 | C6-C7-C8-C9 98°; C7-C8-C9-C10 109°; N13-C14-O15-C16 -11°; C14-O15-C16-C17 -85°; O15-C16-C17-C18 98° | 0.09 |
| 3 | C6-C7-C8-C9 105°; C7-C8-C9-C10 116°; N13-C14-O15-C16 0°; C14-O15-C16-C17 -169°; O15-C16-C17-C18 67° | 0.96 |
| 4 | C6-C7-C8-C9 85°; C7-C8-C9-C10 97°; N13-C14-O15-C16 -6°; C14-O15-C16-C17 -179°; O15-C16-C17-C18 -118° | 1.07 |
| 5 | C6-C7-C8-C9 101°; C7-C8-C9-C10 113°; N13-C14-O15-C16 5°; C14-O15-C16-C17 83°; O15-C16-C17-C18 -104° | 1.22 |